**Electron affinities of radicals (computed, isolated molecules, 298.15 K, ±0.5 kcal/mol)**

radical                       anion                          electron affinity (kcal/mol)
CC(C)COC(=O)[CH]N             CC(C)COC(=O)[CH-]N             24.2
CC(C)COC(=O)CC[NH]            CC(C)COC(=O)CC[NH-]            24.5
CC(C)COC(=O)C[NH]             CC(C)COC(=O)C[NH-]             26.1
CC(C)[CH]C(=O)OCN             CC(C)[CH-]C(=O)OCN             38.3
CC(C)COC(=O)[CH]CN            CC(C)COC(=O)[CH-]CN            42.1
CC(C)[CH]C(=O)OCc1ccccc1      CC(C)[CH-]C(=O)OCc1ccccc1      42.4
CC(C)COC(=O)[CH]Cc1ccccc1     CC(C)COC(=O)[CH-]Cc1ccccc1     43.2
CC(C)[CH]C(=O)OCS             CC(C)[CH-]C(=O)OCS             45.0
CC(C)COC(=O)[CH]Cl            CC(C)COC(=O)[CH-]Cl            45.3
CC(C)CC(=O)O[CH]S(C)(=O)=O    CC(C)CC(=O)O[CH-]S(C)(=O)=O    50.5
CC(C)[CH]C(=O)OC[N+](=O)[O-]  CC(C)[CH-]C(=O)OC[N+](=O)[O-]  52.9
CC(C)CC(=O)OC[S]              CC(C)CC(=O)OC[S-]              55.6
CC(C)[CH]C(=O)OCS(C)(=O)=O    CC(C)[CH-]C(=O)OCS(C)(=O)=O    56.5
[CH2]S(=O)(=O)COC(=O)CC(C)C   [CH2-]S(=O)(=O)COC(=O)CC(C)C   57.9
CC(C)COC(=O)CC(=O)O[O]        CC(C)COC(=O)CC(=O)O[O-]        58.7
CC(C)COC(=O)[CH]C(N)=O        CC(C)COC(=O)[CH-]C(N)=O        62.7
CC(C)COC(=O)[CH]C(F)(F)F      CC(C)COC(=O)[CH-]C(F)(F)F      63.4
CC(C)COC(=O)CC([NH])=O        CC(C)COC(=O)CC([NH-])=O        74.2
CC(C)COC(=O)[CH]C(=O)OO       CC(C)COC(=O)[CH-]C(=O)OO       75.5